# Geometry, computed (gas phase, Å, at the energy minimum)

24
C11H11NO
C -1.9981 -1.0576 4.0036
H -1.5591 -2.4930 1.7343
C -0.2925 1.1240 1.4045
H -1.2378 -1.3733 4.7192
H 0.6664 -1.0544 -2.0434
H -2.6622 -1.9023 3.8317
H 0.0560 2.1445 1.3116
N 1.8168 -0.0297 -4.1502
C 0.8563 0.0077 -1.9688
C 0.5255 0.7302 -0.8818
H -2.5727 -0.2566 4.4650
C 2.5090 0.6880 -5.1392
C 1.5039 0.6330 -3.0964
C -1.1981 -1.4764 1.6481
C -0.1211 0.2445 0.3319
H -1.0257 1.4093 3.3956
H 0.7652 1.7893 -0.8911
H -0.4866 -1.7698 -0.3423
C -1.3625 -0.5990 2.7230
C -0.5888 -1.0672 0.4730
H 2.1901 0.4244 -6.1548
C -0.9017 0.7083 2.5806
O 3.4011 1.4730 -4.9276
H 1.7167 1.7028 -3.0265

Structure: Cc1ccc(/C=C/C=N/C=O)cc1

24
C11H11NO
C 0.0512 -1.4318 -1.2952
C -1.2311 0.6010 -0.7740
H -3.1882 2.1904 -1.4428
H 0.6244 0.7194 1.2568
C -1.5962 1.6860 -0.0669
H -1.7994 0.3701 -1.6704
N -3.1858 3.5432 0.0537
C 0.7366 -0.1353 0.6041
H -3.3127 4.0871 2.0545
H -1.0746 1.9858 0.8315
H 1.1963 -3.1956 -1.6970
C 1.0739 -2.3377 -1.0487
C 1.9441 -2.1572 0.0243
C -2.7054 2.5052 -0.5197
H -0.6157 -1.5894 -2.1332
C 3.0691 -3.1197 0.2749
H 2.4207 -0.8846 1.6845
H 3.3586 -3.1208 1.3239
C -0.1379 -0.3171 -0.4738
C -2.6112 4.0703 1.2080
C 1.7562 -1.0419 0.8449
H 3.9474 -2.8473 -0.3116
H 2.7864 -4.1329 -0.0051
O -1.5066 4.5528 1.2773

Structure: Cc1ccc(/C=C/C=N\C=O)cc1

24
C11H11NO
H 0.1302 -0.4287 2.9761
C 0.0440 0.4460 1.0164
C -3.1937 -2.3369 0.3263
H 2.8512 2.4909 0.7707
C -2.0861 -1.3533 0.5721
H -2.2255 -0.4241 -1.3549
C -1.6967 -0.4462 -0.4112
C -1.4130 -1.3273 1.7952
H 1.6925 0.4317 -1.2426
C 2.2792 1.2912 -0.9178
H 4.1953 1.1985 -3.3918
C 2.1136 1.7730 0.4385
H -2.7878 -3.3122 0.0551
H -0.4010 1.1633 -0.9635
H -3.8047 -2.4708 1.2173
H 1.2138 1.7266 2.3121
C -0.6514 0.4439 -0.1962
N 3.1316 1.8339 -1.7089
C -0.3744 -0.4372 2.0186
C 3.1731 1.3166 -3.0125
H -1.7127 -2.0071 2.5822
C 1.1588 1.3573 1.2940
H -3.8381 -2.0075 -0.4862
O 2.2020 1.0785 -3.6889

Structure: Cc1ccc(/C=C\C=N\C=O)cc1

26
C11H13NO
H 1.5522 1.1644 -0.1353
H -2.0263 -2.9635 -1.0410
C 0.2203 2.5338 1.6543
C -1.0980 -2.4241 -1.1789
C -0.0299 4.3558 3.0706
C -0.1463 -2.9203 -2.0739
H 1.7983 -2.5765 -2.9083
H -1.1425 0.8963 1.3071
H 1.0136 4.5537 2.8105
H 0.5139 -4.6732 -3.1270
H -0.6551 5.1672 2.6863
H 2.1993 -0.5027 -1.6476
C 1.0421 -2.2107 -2.2260
H -1.6348 -0.9050 0.2182
C 0.6019 0.6950 0.1023
C 0.3168 -0.5413 -0.6216
N -0.5252 3.1212 2.5060
C -0.4136 -4.1660 -2.8683
H -1.0406 -4.8596 -2.3109
H -0.9311 -3.9265 -3.7981
C -0.1822 1.2976 1.0122
H 1.1980 2.9411 1.3710
H -0.9420 3.9392 4.7030
C 1.2691 -1.0400 -1.5136
C -0.8753 -1.2585 -0.4650
O -0.0828 4.3025 4.4741

Structure: Cc1ccc(/C=C/C=N/CO)cc1